## Deprotonation enthalpies, calculated (isolated molecules, 298.15 K, ±0.5 kcal/mol)

### NCCCO[N+](=O)[O-]

ion formed	atom	deprotonation enthalpy (kcal/mol)
[NH-]CCCO[N+](=O)[O-]	N	384.7

### COC(=O)CN(C)C(=O)CCN

ion formed	atom	deprotonation enthalpy (kcal/mol)
COC(=O)[CH-]N(C)C(=O)CCN	C	357.8
COC(=O)CN(C)C(=O)[CH-]CN	C	368.9
COC(=O)CN(C)C(=O)CC[NH-]	N	388.6

### OCC1CCCCN1

ion formed	atom	deprotonation enthalpy (kcal/mol)
[O-]CC1CCCCN1	O	372.3
OCC1CCCC[N-]1	N	381.8

### NC1NC(=O)NC1=O

ion formed	atom	deprotonation enthalpy (kcal/mol)
NC1NC(=O)[N-]C1=O	N	339.1
NC1[N-]C(=O)NC1=O	N	345.8
N[c-]1[nH]c(=O)[nH]c1=O	C	360.4
[NH-]C1NC(=O)NC1=O	N	369.1